Reaction energies, computed (isolated molecules, 298.15 K, from a machine-learned potential, ±3 kJ/mol)

reaction	type	heat of reaction (kJ/mol)
NC(Br)Cc1cccs1 + nitric acid, O[N+](=O)[O-] → NC(Br)Cc1cc([N+](=O)[O-])cs1 + water, O	nitration of the aromatic ring with nitric acid	-119.3
NC(Br)Cc1cccs1 + chlorine, ClCl → NC(Cl)(Br)Cc1cccs1 + hydrogen chloride, Cl	chlorination of a saturated carbon	-111.9
NC(Br)Cc1cccs1 + chlorine, ClCl → NC(Br)C(Cl)c1cccs1 + hydrogen chloride, Cl	chlorination of a saturated carbon	-113.9
NC(Br)Cc1cccs1 → NC=Cc1cccs1 + hydrogen bromide, Br	loss of hydrogen bromide	58.5
NCC(Br)OC(F)(F)F + chlorine, ClCl → NC(Cl)C(Br)OC(F)(F)F + hydrogen chloride, Cl	chlorination of a saturated carbon	-129.4
NCC(Br)OC(F)(F)F + chlorine, ClCl → NCC(Cl)(Br)OC(F)(F)F + hydrogen chloride, Cl	chlorination of a saturated carbon	-99.2
NCC(Br)OC(F)(F)F + methane, C → CC(Br)OC(F)(F)F + methylamine, CN	exchange of groups with methane	22.5
NCC(Br)OC(F)(F)F → NC=COC(F)(F)F + hydrogen bromide, Br	loss of hydrogen bromide	48.7
NCCC(Br)C(=O)O + chlorine, ClCl → NCC(Cl)C(Br)C(=O)O + hydrogen chloride, Cl	chlorination of a saturated carbon	-119.5
NCCC(Br)C(=O)O + chlorine, ClCl → NCCC(Cl)(Br)C(=O)O + hydrogen chloride, Cl	chlorination of a saturated carbon	-97.8
NCCC(Br)C(=O)O + hydrogen chloride, Cl → NCCC(Cl)C(=O)O + hydrogen bromide, Br	exchange of bromine for chlorine	9.7
NCCC(Br)C(=O)O + methanol, CO → COC(=O)C(Br)CCN + water, O	esterification with methanol	-21.2
NCCC(Br)C1CCC1 + hydrogen chloride, Cl → NCCC(Cl)C1CCC1 + hydrogen bromide, Br	exchange of bromine for chlorine	9.2
NCCC(Br)C1CCC1 → NCC=CC1CCC1 + hydrogen bromide, Br	loss of hydrogen bromide	89.3
NCCC(Br)C1CCC1 + hydrogen, [H][H] → CCC(C)C(Br)CCN	opening of the four-membered ring with hydrogen	-140.6
NCCC(Br)C1CCC1 + chlorine, ClCl → NCCC(Br)C1CCC1Cl + hydrogen chloride, Cl	chlorination of a saturated carbon	-130.7
Nc1ccc(C(Br)CCC(=O)O)cc1 + methane, C → CCCC(=O)O + Nc1ccc(CBr)cc1	exchange of groups with methane	24.3
Nc1ccc(C(Br)CCC(=O)O)cc1 → Nc1ccc(C=CCC(=O)O)cc1 + hydrogen bromide, Br	loss of hydrogen bromide	68.1
Nc1ccc(C(Br)CCC(=O)O)cc1 + chlorine, ClCl → Nc1ccc(C(Br)C(Cl)CC(=O)O)cc1 + hydrogen chloride, Cl	chlorination of a saturated carbon	-115.7
Nc1ccc(C(Br)CCC(=O)O)cc1 + methylamine, CN → CNC(=O)CCC(Br)c1ccc(N)cc1 + water, O	condensation of the acid with methylamine	-29.5
Nc1ccc(C(Br)CO)cc1 + methane, C → CC(Br)c1ccc(N)cc1 + methanol, CO	exchange of groups with methane	30.0
Nc1ccc(C(Br)CO)cc1 + chlorine, ClCl → Nc1ccc(C(Br)CO)cc1Cl + hydrogen chloride, Cl	chlorination of the aromatic ring	-126.2
Nc1ccc(C(Br)CO)cc1 → Nc1ccc(C=CO)cc1 + hydrogen bromide, Br	loss of hydrogen bromide	52.7
Nc1ccc(C(Br)CO)cc1 + chlorine, ClCl → Nc1ccc(C(Cl)(Br)CO)cc1 + hydrogen chloride, Cl	chlorination of a saturated carbon	-106.3
O=C(O)CC(Br)CC(F)(F)F + ammonia, N → NC(CC(=O)O)CC(F)(F)F + hydrogen bromide, Br	exchange of bromine for amino	2.5
O=C(O)CC(Br)CC(F)(F)F → CC(Br)CC(F)(F)F + carbon dioxide, O=C=O	loss of carbon dioxide	-36.3
O=C(O)CC(Br)CC(F)(F)F + methane, C → propionic acid, CCC(=O)O + FC(F)(F)CCBr	exchange of groups with methane	9.8
O=C(O)CC(Br)CC(F)(F)F → O=C(O)C=CCC(F)(F)F + hydrogen bromide, Br	loss of hydrogen bromide	59.3
O=C(O)CC(Br)CC(F)F + methane, C → CCC(Br)CC(F)F + formic acid, O=CO	exchange of groups with methane	34.6
O=C(O)CC(Br)CC(F)F → CC(Br)CC(F)F + carbon dioxide, O=C=O	loss of carbon dioxide	-35.7
O=C(O)CC(Br)CC(F)F + methane, C → CCC(Br)CC(=O)O + FCF	exchange of groups with methane	32.3
O=C(O)CC(Br)CC(F)F + methylamine, CN → CNC(=O)CC(Br)CC(F)F + water, O	condensation of the acid with methylamine	-31.6
O=C(O)CC(Br)c1ccco1 + hydrogen chloride, Cl → O=C(O)CC(Cl)c1ccco1 + hydrogen bromide, Br	exchange of bromine for chlorine	10.4
O=C(O)CC(Br)c1ccco1 + nitric acid, O[N+](=O)[O-] → O=C(O)CC(Br)c1cc([N+](=O)[O-])co1 + water, O	nitration of the aromatic ring with nitric acid	-110.6
O=C(O)CC(Br)c1ccco1 + methane, C → acetic acid, CC(=O)O + CC(Br)c1ccco1	exchange of groups with methane	4.2
O=C(O)CC(Br)c1ccco1 + chlorine, ClCl → O=C(O)CC(Br)c1ccc(Cl)o1 + hydrogen chloride, Cl	chlorination of the aromatic ring	-110.3
O=CCC(Br)OC(F)(F)F + hydroxylamine, NO → ON=CCC(Br)OC(F)(F)F + water, O	oxime formation	-59.1
O=CCC(Br)OC(F)(F)F + water, O → OC(O)CC(Br)OC(F)(F)F	hydration of the carbonyl group	-38.9
O=CCC(Br)OC(F)(F)F + methanol, CO → COC(O)CC(Br)OC(F)(F)F	addition of methanol to the carbonyl group	-60.7
O=CCC(Br)OC(F)(F)F + methane, C → CC(Br)OC(F)(F)F + acetaldehyde, CC=O	exchange of groups with methane	-0.7
O=CCC(Br)c1cccs1 + methanol, CO → COC(O)CC(Br)c1cccs1	addition of methanol to the carbonyl group	-56.5
O=CCC(Br)c1cccs1 + chlorine, ClCl → O=CCC(Cl)(Br)c1cccs1 + hydrogen chloride, Cl	chlorination of a saturated carbon	-102.0
O=CCC(Br)c1cccs1 + ammonia, N → NC(CC=O)c1cccs1 + hydrogen bromide, Br	exchange of bromine for amino	7.4
O=CCC(Br)c1cccs1 + chlorine, ClCl → O=CCC(Br)c1ccc(Cl)s1 + hydrogen chloride, Cl	chlorination of the aromatic ring	-106.4
O=[N+]([O-])CC(Br)OC(F)(F)F + methane, C → CC[N+](=O)[O-] + FC(F)(F)OCBr	exchange of groups with methane	10.7
O=[N+]([O-])CC(Br)OC(F)(F)F → O=[N+]([O-])C=COC(F)(F)F + hydrogen bromide, Br	loss of hydrogen bromide	68.2
O=[N+]([O-])CC(Br)OC(F)(F)F + 3 hydrogen, [H][H] → NCC(Br)OC(F)(F)F + 2 water, O	reduction of the nitro group with hydrogen	-455.1
O=[N+]([O-])CC(Br)OC(F)(F)F + chlorine, ClCl → O=[N+]([O-])CC(Cl)(Br)OC(F)(F)F + hydrogen chloride, Cl	chlorination of a saturated carbon	-77.6